Conformers (computed, gas phase, atoms numbered as in the SMILES, hydrogens last, from a machine-learned potential, ±0.4 kJ/mol)

**N[C@]1(CC(=O)[C@H]2CO2)CC[C@@H](C#C/C=N/O)[C@H](S(N)(=O)=O)O1**

conformer	shape	energy above the lowest (kJ/mol)
1	H23-N1-C2-C3 -60°; N1-C2-C3-C4 -57°; C2-C3-C4-O5 -1°; C3-C4-C6-C7 -53°; C14-N15-O16-H36 180°; N1 on C2 axial; C3 on C2 equatorial; C12 on C11 axial; S18 on C17 axial; hydrogen bond N1-H···O5 2.23 Å; hydrogen bond N19-H···N1 2.11 Å	0.0
2	H23-N1-C2-C3 -171°; N1-C2-C3-C4 -58°; C2-C3-C4-O5 -84°; C3-C4-C6-C7 -86°; C14-N15-O16-H36 -180°; N1 on C2 axial; C3 on C2 equatorial; C12 on C11 axial; S18 on C17 axial; hydrogen bond N1-H···O21 2.07 Å	2.4
3	H23-N1-C2-C3 53°; N1-C2-C3-C4 -62°; C2-C3-C4-O5 7°; C3-C4-C6-C7 -53°; C14-N15-O16-H36 -180°; N1 on C2 axial; C3 on C2 equatorial; C12 on C11 axial; S18 on C17 axial; hydrogen bond N1-H···O5 2.18 Å; hydrogen bond N1-H···O21 2.12 Å	3.4
4	H23-N1-C2-C3 45°; N1-C2-C3-C4 -59°; C2-C3-C4-O5 2°; C3-C4-C6-C7 -55°; C14-N15-O16-H36 -180°; hydrogen bond N1-H···O5 2.19 Å; hydrogen bond N1-H···O21 2.16 Å; hydrogen bond N19-H···N1 2.28 Å	6.3
5	H23-N1-C2-C3 177°; N1-C2-C3-C4 -179°; C2-C3-C4-O5 10°; C3-C4-C6-C7 -52°; C14-N15-O16-H36 -179°	17.1

**N[C@]1(CC(=O)[C@H]2CO2)CC[C@@H](C#C/C=N/O)[C@@H](S(N)(=O)=O)O1**

conformer	shape	energy above the lowest (kJ/mol)
1	H23-N1-C2-C3 82°; N1-C2-C3-C4 52°; C2-C3-C4-O5 -79°; C3-C4-C6-C7 -90°; C14-N15-O16-H36 -179°; N1 on C2 axial; C3 on C2 equatorial; C12 on C11 axial; S18 on C17 equatorial; hydrogen bond N19-H···O8 2.27 Å	0.0
2	H23-N1-C2-C3 85°; N1-C2-C3-C4 65°; C2-C3-C4-O5 -61°; C3-C4-C6-C7 -45°; C14-N15-O16-H36 180°; N1 on C2 axial; C3 on C2 equatorial; C12 on C11 axial; S18 on C17 equatorial; hydrogen bond N1-H···O5 2.16 Å	4.8
3	H23-N1-C2-C3 83°; N1-C2-C3-C4 60°; C2-C3-C4-O5 -63°; C3-C4-C6-C7 -44°; C14-N15-O16-H36 -180°; N1 on C2 axial; C3 on C2 equatorial; C12 on C11 axial; S18 on C17 equatorial; hydrogen bond N1-H···O5 2.14 Å	13.8
4	H23-N1-C2-C3 -37°; N1-C2-C3-C4 60°; C2-C3-C4-O5 -63°; C3-C4-C6-C7 -45°; C14-N15-O16-H36 180°; N1 on C2 axial; C3 on C2 equatorial; C12 on C11 axial; S18 on C17 equatorial; hydrogen bond N1-H···O5 2.15 Å	14.1
5	H23-N1-C2-C3 72°; N1-C2-C3-C4 39°; C2-C3-C4-O5 -127°; C3-C4-C6-C7 -176°; C14-N15-O16-H36 180°; N1 on C2 axial; C3 on C2 equatorial; C12 on C11 axial; S18 on C17 equatorial; hydrogen bond N1-H···O8 2.17 Å	25.0

**N[C@]1(CC[C@@H]2NCC[C@H]3OCSC[C@@H]32)CC[C@H](NO)CN1**

conformer	shape	energy above the lowest (kJ/mol)
1	H22-N1-C2-C3 -63°; N1-C2-C3-C4 55°; C2-C3-C4-C5 172°; C3-C4-C5-N6 -65°; C16-C17-N18-O19 -178°	0.0
2	H22-N1-C2-C3 172°; N1-C2-C3-C4 -76°; C2-C3-C4-C5 64°; C3-C4-C5-N6 -171°; C16-C17-N18-O19 73°	18.5
3	H22-N1-C2-C3 -70°; N1-C2-C3-C4 175°; C2-C3-C4-C5 178°; C3-C4-C5-N6 -169°; C16-C17-N18-O19 56°	21.1
4	H22-N1-C2-C3 -55°; N1-C2-C3-C4 -66°; C2-C3-C4-C5 171°; C3-C4-C5-N6 -67°; C16-C17-N18-O19 -53°	21.4
5	H22-N1-C2-C3 -59°; N1-C2-C3-C4 -175°; C2-C3-C4-C5 -170°; C3-C4-C5-N6 -60°; C16-C17-N18-O19 58°; hydrogen bond N18-H···N1 2.21 Å	21.9

**N[C@]1(CCCC2CCCCC2)CC[C@H]1S(N)(=O)=O**

conformer	shape	energy above the lowest (kJ/mol)
1	H19-N1-C2-C3 -60°; N1-C2-C3-C4 47°; C2-C3-C4-C5 174°; C3-C4-C5-C6 -75°; C4-C5-C6-C7 -71°; C5 on C6 equatorial	0.0
2	H19-N1-C2-C3 57°; N1-C2-C3-C4 -62°; C2-C3-C4-C5 -177°; C3-C4-C5-C6 174°; C4-C5-C6-C7 -175°; C5 on C6 equatorial	7.3
3	H19-N1-C2-C3 -57°; N1-C2-C3-C4 -45°; C2-C3-C4-C5 -60°; C3-C4-C5-C6 -177°; C4-C5-C6-C7 64°; C5 on C6 equatorial	7.4
4	H19-N1-C2-C3 -67°; N1-C2-C3-C4 49°; C2-C3-C4-C5 171°; C3-C4-C5-C6 58°; C4-C5-C6-C7 -179°; C5 on C6 equatorial	9.3
5	H19-N1-C2-C3 176°; N1-C2-C3-C4 -61°; C2-C3-C4-C5 -178°; C3-C4-C5-C6 58°; C4-C5-C6-C7 56°; C5 on C6 equatorial	10.0

**N[C@]1(CCO)C[C@@]2(S)CCC[C@H]2S1**

conformer	shape	energy above the lowest (kJ/mol)
1	H14-N1-C2-C3 -64°; N1-C2-C3-C4 -64°; C2-C3-C4-O5 65°; C3-C4-O5-H20 -42°; C6-C7-S8-H23 59°; hydrogen bond O5-H···N1 1.97 Å	0.0
2	H14-N1-C2-C3 -173°; N1-C2-C3-C4 58°; C2-C3-C4-O5 -70°; C3-C4-O5-H20 52°; C6-C7-S8-H23 -179°; hydrogen bond O5-H···N1 2.01 Å	10.2
3	H14-N1-C2-C3 170°; N1-C2-C3-C4 -58°; C2-C3-C4-O5 -73°; C3-C4-O5-H20 177°; C6-C7-S8-H23 57°	10.8
4	H14-N1-C2-C3 -178°; N1-C2-C3-C4 66°; C2-C3-C4-O5 -65°; C3-C4-O5-H20 -58°; C6-C7-S8-H23 58°; hydrogen bond N1-H···O5 2.17 Å	11.6
5	H14-N1-C2-C3 -169°; N1-C2-C3-C4 72°; C2-C3-C4-O5 -66°; C3-C4-O5-H20 175°; C6-C7-S8-H23 -175°; hydrogen bond N1-H···O5 2.09 Å	15.0

**N[C@]1(CCO)C[C@@]2(S)CCC[C@@H]2S1**

conformer	shape	energy above the lowest (kJ/mol)
1	H14-N1-C2-C3 176°; N1-C2-C3-C4 -63°; C2-C3-C4-O5 67°; C3-C4-O5-H20 -45°; C6-C7-S8-H23 -84°; hydrogen bond O5-H···N1 1.99 Å	0.0
2	H14-N1-C2-C3 -62°; N1-C2-C3-C4 -63°; C2-C3-C4-O5 66°; C3-C4-O5-H20 -45°; C6-C7-S8-H23 84°; hydrogen bond O5-H···N1 1.99 Å	0.2
3	H14-N1-C2-C3 177°; N1-C2-C3-C4 172°; C2-C3-C4-O5 -84°; C3-C4-O5-H20 55°; C6-C7-S8-H23 -82°	8.4
4	H14-N1-C2-C3 -64°; N1-C2-C3-C4 -59°; C2-C3-C4-O5 -74°; C3-C4-O5-H20 175°; C6-C7-S8-H23 -83°	13.2
5	H14-N1-C2-C3 177°; N1-C2-C3-C4 -61°; C2-C3-C4-O5 -175°; C3-C4-O5-H20 -67°; C6-C7-S8-H23 -82°	15.2